**Bond dissociation enthalpy by substituent, calculated (gas phase, 298.15 K, ±0.5 kcal/mol)**

substituent: molecule, product, bond dissociation enthalpy (kcal/mol)
phenyl: C=CCC(=O)Nc1cccc(-c2ccccc2)c1, C=C[CH]C(=O)Nc1cccc(-c2ccccc2)c1 + [H], 82.2
chloro: C=CCC(=O)Nc1cccc(Cl)c1, C=C[CH]C(=O)Nc1cccc(Cl)c1 + [H], 82.3
methylsulfonyl: C=CCC(=O)Nc1cccc(S(C)(=O)=O)c1, C=C[CH]C(=O)Nc1cccc(S(C)(=O)=O)c1 + [H], 83.0
mercapto: C=CCC(=O)Nc1cccc(S)c1, C=C[CH]C(=O)Nc1cccc(S)c1 + [H], 85.4
ethyl: C=CCC(=O)Nc1cccc(CC)c1, C=C[CH]C(=O)Nc1cccc(CC)c1 + [H], 86.2
trifluoromethyl: C=CCC(=O)Nc1cccc(C(F)(F)F)c1, C=C[CH]C(=O)Nc1cccc(C(F)(F)F)c1 + [H], 86.4
nitro: C=CCC(=O)Nc1cccc([N+](=O)[O-])c1, C=C[CH]C(=O)Nc1cccc([N+](=O)[O-])c1 + [H], 86.4
vinyl: C=CCC(=O)Nc1cccc(C=C)c1, C=C[CH]C(=O)Nc1cccc(C=C)c1 + [H], 86.5

dimethylamino: CN(C)CC#CCc1ccccc1, [C]#CCN(C)C + [CH2]c1ccccc1, 110.8
methyl: CCC#CCc1ccccc1, [C]#CCC + [CH2]c1ccccc1, 110.9
hydroxymethyl: OCCC#CCc1ccccc1, [C]#CCCO + [CH2]c1ccccc1, 111.5
vinyl: C=CCC#CCc1ccccc1, [C]#CCC=C + [CH2]c1ccccc1, 112.1
fluoro: FCC#CCc1ccccc1, [C]#CCF + [CH2]c1ccccc1, 112.4
chloro: ClCC#CCc1ccccc1, [C]#CCCl + [CH2]c1ccccc1, 112.5
acetyl: CC(=O)CC#CCc1ccccc1, [C]#CCC(C)=O + [CH2]c1ccccc1, 112.6
carbamoyl: NC(=O)CC#CCc1ccccc1, [C]#CCC(N)=O + [CH2]c1ccccc1, 113.0

tert-butyl: Cc1cccc(CCC(C)(C)C)c1, Cc1c[c]ccc1 + [CH2]CC(C)(C)C, 102.1
formyl: Cc1cccc(CCC=O)c1, Cc1c[c]ccc1 + [CH2]CC=O, 102.5
cyclopropyl: Cc1cccc(CCC2CC2)c1, Cc1c[c]ccc1 + [CH2]CC1CC1, 102.9
methoxycarbonyl: COC(=O)CCc1cccc(C)c1, [CH2]CC(=O)OC + Cc1c[c]ccc1, 103.1
methoxy: COCCc1cccc(C)c1, [CH2]COC + Cc1c[c]ccc1, 103.4
trifluoromethyl: Cc1cccc(CCC(F)(F)F)c1, Cc1c[c]ccc1 + [CH2]CC(F)(F)F, 103.4
amino: Cc1cccc(CCN)c1, Cc1c[c]ccc1 + [CH2]CN, 103.6
cyano: Cc1cccc(CCC#N)c1, Cc1c[c]ccc1 + [CH2]CC#N, 103.9